Calculated conformers of C=CCNC(=O)c1cccc(-c2ccccc2)c1 (gas phase, atoms numbered as in the SMILES, hydrogens last, machine-learned potential, ±0.004 eV):

{"conformer": "1", "shape": "C1-C2-C3-N4 121°; C2-C3-N4-C5 87°; C3-N4-C5-O6 6°; N4-C5-C7-C8 -22°; C10-C11-C12-C13 -142°", "relative_energy_ev": 0.000}
{"conformer": "2", "shape": "C1-C2-C3-N4 -121°; C2-C3-N4-C5 -84°; C3-N4-C5-O6 -6°; N4-C5-C7-C8 21°; C10-C11-C12-C13 -142°", "relative_energy_ev": 0.006}
{"conformer": "3", "shape": "C1-C2-C3-N4 -121°; C2-C3-N4-C5 -83°; C3-N4-C5-O6 -6°; N4-C5-C7-C8 -158°; C10-C11-C12-C13 -39°", "relative_energy_ev": 0.008}
{"conformer": "4", "shape": "C1-C2-C3-N4 120°; C2-C3-N4-C5 144°; C3-N4-C5-O6 -2°; N4-C5-C7-C8 -157°; C10-C11-C12-C13 -141°", "relative_energy_ev": 0.008}
{"conformer": "5", "shape": "C1-C2-C3-N4 -5°; C2-C3-N4-C5 94°; C3-N4-C5-O6 5°; N4-C5-C7-C8 159°; C10-C11-C12-C13 40°", "relative_energy_ev": 0.014}